Computed geometry of CCc1cc2ccc(NC(C)=O)cc2o1, C12H13NO2 (isolated molecules, Å, at the energy minimum)

28
CCc1cc2ccc(NC(C)=O)cc2o1
H -2.4612 2.0193 1.2621
H -2.4599 2.0292 -1.1972
H -0.7194 -0.6018 5.7986
H 1.1270 -2.4222 -3.5927
C -0.6218 0.3189 5.2304
H 3.1378 -1.1566 -2.7595
H 3.2393 -1.4839 -4.4904
O 0.7798 -0.9831 -1.3840
C 1.2141 -1.3434 -3.7350
H 0.6826 -0.9144 1.3605
H -1.6882 1.2754 3.2044
C 0.4341 -0.6579 -2.6760
H 2.7935 0.1266 -3.9184
C -0.2710 -0.0374 3.8051
C -0.8968 0.5568 1.4579
C -0.8797 0.5560 -1.3322
H 0.2023 0.8888 5.6557
C 0.0081 -0.2808 0.8120
N -0.9958 0.6355 2.8597
C -0.0240 -0.2421 -0.5718
C -1.7727 1.3800 0.7239
C -1.7755 1.3891 -0.6590
H -1.0013 0.6782 -3.5933
O 0.5976 -0.8476 3.5457
C -0.5582 0.2625 -2.7052
C 2.6876 -0.9398 -3.7259
H 0.7590 -1.1054 -4.6956
H -1.5371 0.9001 5.3201

Rotational constants (GHz): 1.450, 0.291, 0.248